# Proton affinities of CC(=O)NC1CCCCC2CCOC21 (calculated, gas phase, 298.15 K, ±2 kJ/mol)

ion formed	atom	proton affinity (kJ/mol)
CC(=[OH+])NC1CCCCC2CCOC21	O	959